Geometry of FC(F)[C@@H]1N[C@H]1Br, C3H4BrF2N, computed (isolated molecules, Å, at the energy minimum)

11
FC(F)[C@@H]1N[C@H]1Br
F -1.4017 -1.0792 1.6686
C -0.9408 -0.9963 0.3959
F -0.5565 -2.2455 0.0289
C 0.2293 -0.0711 0.3425
N -0.1278 1.3412 0.1325
C 0.5709 0.6257 -0.9076
Br 2.4119 1.0041 -1.2448
H -1.7591 -0.6746 -0.2465
H 1.0411 -0.3169 1.0142
H 0.4986 1.9498 0.6455
H 0.0341 0.4627 -1.8292

Rotational constants (GHz): 4.810, 0.709, 0.651